## Calculated conformers of CS[C@H](N)C(=O)NCS(C)(=O)=O (isolated molecules, atoms numbered as in the SMILES, hydrogens last, ±0.4 kJ/mol)

conformer,shape,energy above the lowest (kJ/mol)
1,C1-S2-C3-N4 50°; S2-C3-N4-H17 49°; S2-C3-C5-O6 -84°; C3-C5-N7-C8 -172°; C5-N7-C8-S9 91°,0.00
2,C1-S2-C3-N4 -163°; S2-C3-N4-H17 51°; S2-C3-C5-O6 -83°; C3-C5-N7-C8 -170°; C5-N7-C8-S9 97°,0.88
3,C1-S2-C3-N4 71°; S2-C3-N4-H17 29°; S2-C3-C5-O6 121°; C3-C5-N7-C8 177°; C5-N7-C8-S9 -83°,2.27
4,C1-S2-C3-N4 -166°; S2-C3-N4-H17 78°; S2-C3-C5-O6 -56°; C3-C5-N7-C8 -172°; C5-N7-C8-S9 97°,3.76